Enthalpies of homolysis (calculated, gas phase, 298.15 K, ±0.03 eV)

FC(F)C1=CC1

| bond | radicals formed | enthalpy of homolysis (eV) |
| --- | --- | --- |
| C-H | FC(F)C1=[C]C1 + hydrogen atom, [H] | 4.774 |
| C-F | fluorine atom, [F] + F[CH]C1=CC1 | 4.412 |
| C-C | F[CH]F + [C]1=CC1 | 4.403 |
| C-H | FC(F)C1=C[CH]1 + hydrogen atom, [H] | 4.369 |
| C-H | F[C](F)C1=CC1 + hydrogen atom, [H] | 3.814 |

O=P(O)(O)OP(=O)(O)OCc1ccncc1

| bond | radicals formed | enthalpy of homolysis (eV) |
| --- | --- | --- |
| O-P | O=[P](OCc1ccncc1)OP(=O)(O)O + hydroxyl radical, [OH] | 5.575 |
| O-P | O=[P](O)OP(=O)(O)OCc1ccncc1 + hydroxyl radical, [OH] | 5.562 |
| O-P | O=[P](O)O + [O]P(=O)(O)OCc1ccncc1 | 5.390 |
| O-P | [O]P(=O)(O)O + O=[P](O)OCc1ccncc1 | 5.388 |
| O-H | [O]P(=O)(OCc1ccncc1)OP(=O)(O)O + hydrogen atom, [H] | 5.248 |
| O-H | [O]P(=O)(O)OP(=O)(O)OCc1ccncc1 + hydrogen atom, [H] | 5.215 |
| O-P | O=[P](O)OP(=O)(O)O + [O]Cc1ccncc1 | 5.081 |
| C-H | O=P(O)(O)OP(=O)(O)OCc1[c]cncc1 + hydrogen atom, [H] | 4.930 |
| C-H | O=P(O)(O)OP(=O)(O)OCc1c[c]ncc1 + hydrogen atom, [H] | 4.668 |
| C-C | [CH2]OP(=O)(O)OP(=O)(O)O + [c]1ccncc1 | 4.588 |
| C-H | O=P(O)(O)OP(=O)(O)O[CH]c1ccncc1 + hydrogen atom, [H] | 3.844 |
| C-O | [O]P(=O)(O)OP(=O)(O)O + [CH2]c1ccncc1 | 3.709 |

O=C(NCBr)c1cccc([N+](=O)[O-])c1

| bond | radicals formed | enthalpy of homolysis (eV) |
| --- | --- | --- |
| C-H | O=C(NCBr)c1cc[c]c([N+](=O)[O-])c1 + hydrogen atom, [H] | 5.027 |
| C-H | O=C(NCBr)c1c[c]cc([N+](=O)[O-])c1 + hydrogen atom, [H] | 4.936 |
| C-H | O=C(NCBr)c1[c]c([N+](=O)[O-])ccc1 + hydrogen atom, [H] | 4.913 |
| C-H | O=C(NCBr)c1[c]ccc([N+](=O)[O-])c1 + hydrogen atom, [H] | 4.860 |
| N-H | O=C([N]CBr)c1cccc([N+](=O)[O-])c1 + hydrogen atom, [H] | 4.651 |
| C-C | O=[C]NCBr + O=[N+]([O-])c1c[c]ccc1 | 4.427 |
| C-N | O=[C]c1cccc([N+](=O)[O-])c1 + [NH]CBr | 4.193 |
| C-H | O=C(N[CH]Br)c1cccc([N+](=O)[O-])c1 + hydrogen atom, [H] | 4.138 |
| C-N | [NH]C(=O)c1cccc([N+](=O)[O-])c1 + [CH2]Br | 4.099 |
| C-N | O=C(NCBr)c1c[c]ccc1 + O=[N+][O-] | 3.152 |
| C-Br | [CH2]NC(=O)c1cccc([N+](=O)[O-])c1 + bromine atom, [Br] | 2.746 |